## Calculated tautomers (isolated molecules, 298.15 K, from a machine-learned potential, ±0.03 eV)

| tautomer A | tautomer B | ΔH (A to B) (eV) | ΔG (A to B) (eV) | B at equilibrium (%) |
| --- | --- | --- | --- | --- |
| O=[N+]([O-])Cc1cccc(C=C(O)O)c1 | O=C(O)Cc1cccc(C[N+](=O)[O-])c1 | -0.880 | -0.891 | >99 |
| [O-][N+](O)=Cc1cccc(C=C(O)O)c1 | O=C(O)Cc1cccc(C[N+](=O)[O-])c1 | -1.252 | -1.264 | >99 |
| O=C(O)Cc1cccc(C=[N+]([O-])O)c1 | O=C(O)Cc1cccc(C[N+](=O)[O-])c1 | -0.331 | -0.342 | >99 |